**Computed dissociation curves of [SH-] and Fc1ccccc1, S···C (gas phase, molecules kept rigid in the shapes that they have in contact, zero with the same shapes far apart, machine-learned potential, ±0.1 kcal/mol)**

distance (Å),energy (kcal/mol)
3.20,-8.1
3.40,-10.1
3.60,-10.5
3.80,-10.2
4.00,-9.6
4.30,-8.3
4.60,-7.1
5.10,-5.4
5.60,-4.2
6.60,-2.5
7.60,-1.7
9.60,-1.0